Bond dissociation enthalpy by substituent, calculated (gas phase, 298.15 K, ±0.4 kcal/mol)

substituent,molecule,product,bond dissociation enthalpy (kcal/mol)
vinyl,C=CCC(=O)NC,C=C[CH]C(=O)NC + [H],83.3
4-methylphenyl,CNC(=O)Cc1ccc(C)cc1,CNC(=O)[CH]c1ccc(C)cc1 + [H],85.9
isopropenyl,C=C(C)CC(=O)NC,C=C(C)[CH]C(=O)NC + [H],88.1
nitroamino,CNC(=O)CN[N+](=O)[O-],CNC(=O)[CH]N[N+](=O)[O-] + [H],88.4
dimethylamino,CNC(=O)CN(C)C,CNC(=O)[CH]N(C)C + [H],89.8
phenoxy,CNC(=O)COc1ccccc1,CNC(=O)[CH]Oc1ccccc1 + [H],91.1
chloro,CNC(=O)CCl,CNC(=O)[CH]Cl + [H],93.4
carboxymethyl,CNC(=O)CCC(=O)O,CNC(=O)[CH]CC(=O)O + [H],94.3